Deprotonation enthalpies of C=C(C)C1CNC1=O (calculated, gas phase, 298.15 K, ±0.5 kcal/mol)

ion formed	atom	deprotonation enthalpy (kcal/mol)
C=C(C)C1C[N-]C1=O	N	355.4
C=C(C)[C-]1CNC1=O	C	359.4